Geometry (computed, isolated molecules, Å, at the energy minimum):

40
C13H16F3N3O4S
N -0.197 1.219 0.720
N -1.433 -2.413 -1.680
H -1.399 -4.291 -2.516
H 1.490 0.954 1.906
H -2.327 0.469 -0.359
H 1.155 -2.331 1.582
O 2.882 2.357 -2.399
C -1.538 -0.217 -0.663
C 0.856 -0.882 -0.082
C -0.425 -0.148 0.391
H -1.119 0.135 -1.606
C -2.108 -1.589 -0.869
O -0.842 -0.916 1.575
H -0.551 1.840 0.005
C 1.657 -1.523 1.032
H 0.526 -1.716 -0.711
H 2.957 4.833 -1.059
O 2.799 -1.217 1.287
C 2.131 1.310 -0.117
H 2.585 -0.448 -1.293
H 2.454 4.231 0.540
F -2.627 0.359 2.045
H -3.832 -1.338 0.406
C 2.970 3.982 -0.382
C 1.705 0.067 -0.920
F -2.100 -1.328 3.272
H 3.158 1.209 0.233
H 1.191 2.594 1.386
S 2.111 2.698 -1.239
C -3.723 -3.285 -0.513
C -1.948 -3.630 -1.858
H 1.124 0.368 -1.794
O 0.739 3.110 -1.400
H 3.991 3.662 -0.198
F -0.908 0.453 3.335
C 1.172 1.556 1.056
N -3.062 -4.119 -1.320
C -3.284 -1.998 -0.251
C -1.598 -0.349 2.525
H -4.632 -3.667 -0.066
SMILES: CS(=O)(=O)[C@H]1CN[C@](Cc2ccncn2)(OC(F)(F)F)[C@H](C=O)C1